Acidities of O=CCCC(=O)S (calculated, gas phase, 298.15 K, machine-learned potential, ±0.4 kcal/mol)

ion formed       atom  deprotonation enthalpy (kcal/mol)
O=CCCC(=O)[S-]   S     330.3
O=CC[CH-]C(=O)S  C     349.5